Relaxed molecules, computed positions (Å). Atoms in no particular order

Positions:
H1 3.194 0.866 3.995
S2 4.214 -0.951 5.101
C3 -2.077 -0.416 -2.848
O4 -4.130 3.446 -4.524
C5 -2.881 0.209 -3.790
H6 2.465 -1.888 2.841
C7 0.102 0.143 0.129
O8 -4.428 1.563 -5.552
H9 -0.630 -1.492 -0.950
C10 -3.099 1.571 -3.671
H11 -3.333 -0.336 -4.603
C12 -0.648 -0.413 -0.843
C13 -2.543 2.319 -2.641
C14 2.468 -0.810 2.945
C15 1.660 -0.059 2.017
N16 -3.949 2.244 -4.656
C17 4.022 -2.695 4.722
H18 -1.324 2.257 -0.900
H19 2.984 -2.999 4.829
C20 -1.744 1.678 -1.710
H21 0.905 -1.700 0.934
H22 0.124 1.222 0.250
H23 4.631 -3.232 5.444
H24 1.659 1.021 2.120
C25 -1.491 0.302 -1.798
C26 0.911 -0.620 1.042
H27 4.376 -2.914 3.717
H28 -1.894 -1.478 -2.927
H29 -2.746 3.376 -2.581
C30 3.200 -0.214 3.906

Bonds of each atom but hydrogen, with their lengths:
S2: C17 1.795, C30 1.732
C3: C5 1.387, C25 1.401, H28 1.081
O4: N16 1.223
C5: C3 1.387, C10 1.384, H11 1.078
C7: C12 1.348, H22 1.086, C26 1.439
O8: N16 1.223
C10: C5 1.384, C13 1.389, N16 1.465
C12: C7 1.348, H9 1.084, C25 1.461
C13: C10 1.389, C20 1.384, H29 1.078
C14: H6 1.083, C15 1.442, C30 1.347
C15: C14 1.442, H24 1.085, C26 1.351
N16: O4 1.223, O8 1.223, C10 1.465
C17: S2 1.795, H19 1.087, H23 1.087, H27 1.088
C20: C13 1.384, H18 1.081, C25 1.402
C25: C3 1.401, C12 1.461, C20 1.402
C26: C7 1.439, C15 1.351, H21 1.085
C30: H1 1.084, S2 1.732, C14 1.347

Double bonds: O4=N16, C7=C12, C14=C30, C15=C26
Aromatic bonds: C3:C5, C3:C25, C5:C10, C10:C13, C13:C20, C20:C25

SMILES: CS/C=C/C=C/C=C/c1ccc([N+](=O)[O-])cc1

Atoms in the order of the SMILES: C17, S2, C30, C14, C15, C26, C7, C12, C25, C20, C13, C10, N16, O4, O8, C5, C3


Positions:
O1 1.055 -1.413 -0.543
C2 -1.334 -0.674 -1.714
C3 0.699 -0.230 1.508
H4 -0.627 0.880 -2.825
N5 2.140 -0.135 1.692
H6 2.475 0.714 1.253
H7 -1.375 0.451 0.122
H8 -0.991 2.938 2.514
N9 -0.606 -0.130 -2.831
H10 0.360 -0.425 -2.779
N11 -0.881 -0.260 -0.389
C12 0.038 1.009 1.916
H13 2.557 -0.904 1.180
C14 0.312 -0.671 0.080
C15 -0.518 2.034 2.220
H16 -2.381 -0.393 -1.792
H17 -1.259 -1.757 -1.762
H18 0.333 -1.034 2.152

Bonds of each atom but hydrogen, with their lengths:
O1: C14 1.221
C2: N9 1.440, N11 1.460, H16 1.087, H17 1.087
C3: N5 1.456, C12 1.462, C14 1.544, H18 1.093
N5: C3 1.456, H6 1.013, H13 1.014
N9: C2 1.440, H4 1.010, H10 1.011
N11: C2 1.460, H7 1.005, C14 1.346
C12: C3 1.462, C15 1.205
C14: O1 1.221, C3 1.544, N11 1.346
C15: H8 1.062, C12 1.205

Double bond: O1=C14
Triple bond: C12#C15

SMILES: C#C[C@H](N)C(=O)NCN

Atoms in the order of the SMILES: C15, C12, C3, N5, C14, O1, N11, C2, N9


Positions:
C1 0.126 0.277 0.297
C2 1.303 -0.012 2.389
H3 3.428 0.978 -0.039
H4 1.284 -0.272 3.439
H5 -4.769 -1.899 -1.638
C6 3.775 0.440 2.601
O7 -1.585 0.249 -3.785
H8 4.644 0.224 1.983
C9 -1.191 -0.967 -1.581
H10 3.759 -0.265 3.430
H11 3.904 1.439 3.018
C12 2.501 0.688 0.440
C13 -1.391 0.174 -2.602
H14 -4.025 -0.513 -0.833
C15 2.508 0.360 1.797
H16 -0.233 -1.470 -1.699
H17 -1.322 2.114 -1.639
C18 0.126 -0.051 1.650
S19 -2.445 -2.231 -1.486
C20 -1.137 0.167 -0.500
H21 1.348 0.910 -1.352
C22 1.329 0.648 -0.303
N23 -1.293 1.108 -1.609
H24 -0.802 -0.340 2.128
H25 -3.913 -0.685 -2.607
C26 -3.924 -1.215 -1.657
H27 -2.004 0.140 0.161

Bonds of each atom but hydrogen, with their lengths:
C1: C18 1.392, C20 1.497, C22 1.395
C2: H4 1.082, C15 1.393, C18 1.390
C6: H8 1.088, H10 1.088, H11 1.090, C15 1.503
O7: C13 1.201
C9: C13 1.544, H16 1.088, S19 1.783, C20 1.568
C12: H3 1.083, C15 1.396, C22 1.388
C13: O7 1.201, C9 1.544, N23 1.367
C15: C2 1.393, C6 1.503, C12 1.396
C18: C1 1.392, C2 1.390, H24 1.083
S19: C9 1.783, C26 1.802
C20: C1 1.497, C9 1.568, N23 1.463, H27 1.091
C22: C1 1.395, C12 1.388, H21 1.081
N23: C13 1.367, H17 1.007, C20 1.463
C26: H5 1.087, H14 1.087, S19 1.802, H25 1.088

Double bond: O7=C13
Aromatic bonds: C1:C18, C1:C22, C2:C15, C2:C18, C12:C15, C12:C22

SMILES: CS[C@H]1C(=O)N[C@@H]1c1ccc(C)cc1

Atoms in the order of the SMILES: C26, S19, C9, C13, O7, N23, C20, C1, C22, C12, C15, C6, C2, C18


Positions:
C1 -2.132 0.704 0.783
H2 -1.120 0.664 -2.917
O3 -0.855 0.237 0.391
H4 2.724 0.322 1.683
H5 2.230 -1.971 1.220
H6 -2.415 1.083 -1.667
C7 -1.433 0.697 -1.886
C8 1.638 -0.864 -0.494
H9 -2.167 0.610 1.863
C10 1.526 -1.175 0.978
H11 1.145 0.693 1.656
H12 2.575 -1.137 -0.966
H13 0.997 -0.112 -2.327
C14 0.738 -0.261 -1.287
H15 -2.921 0.100 0.332
C16 -0.589 0.250 -0.942
H17 -2.268 1.748 0.498
N18 1.801 -0.047 1.873
H19 0.530 -1.543 1.210

Bonds of each atom but hydrogen, with their lengths:
C1: O3 1.415, H9 1.085, H15 1.091, H17 1.091
O3: C1 1.415, C16 1.359
C7: H2 1.078, H6 1.078, C16 1.343
C8: C10 1.509, H12 1.084, C14 1.343
C10: H5 1.090, C8 1.509, N18 1.466, H19 1.087
C14: C8 1.343, H13 1.082, C16 1.463
C16: O3 1.359, C7 1.343, C14 1.463
N18: H4 1.012, C10 1.466, H11 1.012

Double bonds: C7=C16, C8=C14

SMILES: C=C(/C=C\CN)OC

Atoms in the order of the SMILES: C7, C16, C14, C8, C10, N18, O3, C1


Positions:
H1 -3.493 2.490 2.868
H2 -1.289 3.308 -0.709
H3 -2.790 4.068 1.088
C4 -0.234 0.926 -1.079
C5 0.398 -0.232 -1.309
C6 -2.439 3.045 1.079
C7 2.576 -2.089 -0.532
O8 0.291 -1.324 -0.498
H9 0.801 -3.247 -0.265
C10 -1.121 1.298 0.022
C11 -2.374 0.849 2.047
C12 -2.832 2.161 2.077
H13 -1.194 -0.609 1.017
H14 -2.679 0.153 2.817
H15 1.041 -2.647 -1.920
H16 1.917 -1.148 0.973
H17 -0.052 1.691 -1.821
C18 3.603 -2.392 -1.322
H19 4.619 -2.194 -1.015
H20 1.043 -0.356 -2.171
C21 1.148 -2.406 -0.862
C22 -1.529 0.416 1.033
O23 2.761 -1.515 0.688
H24 3.424 -2.864 -2.274
C25 -1.593 2.616 0.066

Bonds of each atom but hydrogen, with their lengths:
C4: C5 1.339, C10 1.462, H17 1.081
C5: C4 1.339, O8 1.364, H20 1.084
C6: H3 1.082, C12 1.390, C25 1.388
C7: C18 1.331, C21 1.500, O23 1.361
O8: C5 1.364, C21 1.427
C10: C4 1.462, C22 1.402, C25 1.401
C11: C12 1.390, H14 1.082, C22 1.389
C12: H1 1.082, C6 1.390, C11 1.390
C18: C7 1.331, H19 1.080, H24 1.078
C21: C7 1.500, O8 1.427, H9 1.088, H15 1.090
C22: C10 1.402, C11 1.389, H13 1.078
O23: C7 1.361, H16 0.963
C25: H2 1.083, C6 1.388, C10 1.401

Double bonds: C4=C5, C7=C18
Aromatic bonds: C6:C12, C6:C25, C10:C22, C10:C25, C11:C12, C11:C22

SMILES: C=C(O)CO/C=C\c1ccccc1

Atoms in the order of the SMILES: C18, C7, O23, C21, O8, C5, C4, C10, C25, C6, C12, C11, C22


Positions:
C1 1.979 -0.284 2.219
F2 4.192 -2.032 0.844
C3 0.683 0.206 2.178
C4 2.805 -0.150 1.106
F5 5.004 -0.127 0.264
H6 -1.424 1.759 -0.020
C7 0.197 0.837 1.031
C8 -2.404 -0.619 -1.135
H9 0.665 1.444 -0.970
O10 -3.651 -0.227 -1.514
H11 -2.955 -1.843 0.519
H12 -1.951 0.255 -4.264
C13 -2.228 -1.072 0.262
S14 -2.486 0.234 1.497
C15 -1.199 1.394 0.982
H16 0.033 0.093 3.035
H17 -1.304 2.233 1.673
H18 -4.480 0.501 -3.262
C19 -3.565 0.162 -2.814
H20 -0.488 -0.728 -2.149
H21 2.351 -0.765 3.113
C22 -2.298 0.026 -3.273
C23 4.190 -0.724 1.141
F24 4.748 -0.604 2.351
H25 2.980 0.575 -0.903
C26 2.336 0.470 -0.043
C27 1.034 0.959 -0.076
C28 -1.535 -0.484 -2.172
H29 -1.228 -1.489 0.378

Bonds of each atom but hydrogen, with their lengths:
C1: C3 1.386, C4 1.392, H21 1.081
F2: C23 1.341
C3: C1 1.386, C7 1.396, H16 1.082
C4: C1 1.392, C23 1.500, C26 1.387
F5: C23 1.337
C7: C3 1.396, C15 1.504, C27 1.393
C8: O10 1.361, C13 1.479, C28 1.360
O10: C8 1.361, C19 1.360
C13: C8 1.479, H11 1.090, S14 1.816, H29 1.090
S14: C13 1.816, C15 1.808
C15: H6 1.090, C7 1.504, S14 1.808, H17 1.092
C19: O10 1.360, H18 1.074, C22 1.354
C22: H12 1.075, C19 1.354, C28 1.433
C23: F2 1.341, C4 1.500, F5 1.337, F24 1.338
F24: C23 1.338
C26: C4 1.387, H25 1.080, C27 1.391
C27: C7 1.393, H9 1.082, C26 1.391
C28: C8 1.360, H20 1.075, C22 1.433

Aromatic bonds: C1:C3, C1:C4, C3:C7, C4:C26, C7:C27, C8:O10, C8:C28, O10:C19, C19:C22, C22:C28, C26:C27

SMILES: FC(F)(F)c1ccc(CSCc2ccco2)cc1

Atoms in the order of the SMILES: F5, C23, F24, F2, C4, C1, C3, C7, C15, S14, C13, C8, C28, C22, C19, O10, C27, C26